Calculated isomers of C16H27N5OS2 (isolated molecules, 298.15 K, ±0.015 eV)

| isomer | enthalpy above the lowest of these (eV) |
| --- | --- |
| N#C[C@H]1CC[C@]23CCSCS[C@@H](NN)[C@H]2CNCC[C@H]3[C@H]1C(N)=O | 0.006 |
| N#C[C@H]1CC[C@@]23CCSCS[C@H](NN)[C@H]2CNCC[C@H]3[C@@H]1C(N)=O | 0.000 |
| N#C[C@H]1CC[C@]23CCSCS[C@H](NN)[C@@H]2CNCC[C@@H]3[C@@H]1C(N)=O | 0.038 |
| N#C[C@H]1CC[C@]23CCSCS[C@H](NN)[C@H]2CNCC[C@@H]3[C@@H]1C(N)=O | 0.097 |